# Effects of one substituent (computed, isolated molecules, 298.15 K, from a machine-learned potential, ±0.02 eV)

## Bond dissociation enthalpy

substituent: molecule, product, bond dissociation enthalpy (eV)
chloro: CCCNS(=O)(=O)c1cccc(Cl)c1, CCC[N]S(=O)(=O)c1cccc(Cl)c1 + [H], 4.371
cyclopropyl: CCCNS(=O)(=O)c1cccc(C2CC2)c1, CCC[N]S(=O)(=O)c1cccc(C2CC2)c1 + [H], 4.385
ethyl: CCCNS(=O)(=O)c1cccc(CC)c1, CCC[N]S(=O)(=O)c1cccc(CC)c1 + [H], 4.361
methylsulfonyl: CCCNS(=O)(=O)c1cccc(S(C)(=O)=O)c1, CCC[N]S(=O)(=O)c1cccc(S(C)(=O)=O)c1 + [H], 4.407
hydroxymethyl: CCCNS(=O)(=O)c1cccc(CO)c1, CCC[N]S(=O)(=O)c1cccc(CO)c1 + [H], 4.436

## Deprotonation enthalpy

substituent: molecule, product, deprotonation enthalpy (eV)
chloromethyl: CP(C)CC(=O)C(=O)CCCl, CP(C)[CH-]C(=O)C(=O)CCCl, 14.713
trifluoromethoxy: CP(C)CC(=O)C(=O)COC(F)(F)F, CP(C)[CH-]C(=O)C(=O)COC(F)(F)F, 14.545
mercapto: CP(C)CC(=O)C(=O)CS, CP(C)[CH-]C(=O)C(=O)CS, 14.690
H: CC(=O)C(=O)CP(C)C, CC(=O)C(=O)[CH-]P(C)C, 14.968
nitro: CP(C)CC(=O)C(=O)C[N+](=O)[O-], CP(C)[CH-]C(=O)C(=O)C[N+](=O)[O-], 14.400

## Loss of water

substituent: molecule, product, reaction enthalpy (eV)
mercapto: OCC(S)CO, C=C(S)CO + O, 0.409
ethyl: CCC(CO)CO, C=C(CC)CO + O, 0.351
propynyl: CC#CC(CO)CO, C=C(C#CC)CO + O, 0.308
4-cyanophenyl: N#Cc1ccc(C(CO)CO)cc1, C=C(CO)c1ccc(C#N)cc1 + O, 0.314
H: OCCCO, C=CCO + O, 0.453